## Calculated geometry (gas phase, Å, at the energy minimum)

32
C11H10N8O3
C 1.4436 3.2898 0.7068
H 3.1872 -2.3280 1.2158
N -1.3302 0.1999 -2.8413
O 2.4875 2.4526 0.3461
C -2.2052 -1.1794 1.0508
N 1.7038 1.7296 -2.4177
C 1.2194 -0.4638 0.9125
H 2.5027 2.3769 -0.6150
H -3.5339 -2.2085 2.3136
C -0.4863 0.4528 -1.8450
O 1.8904 -0.2777 1.9096
C 1.5320 -1.6594 0.0834
C -0.0790 1.5712 1.2700
C -0.7037 0.0329 -0.5357
H -4.0476 -2.0500 0.5348
C -2.4170 -0.4923 -2.4967
H 0.5360 1.5321 2.1675
N 0.9831 -2.1650 -1.0011
N 2.6573 -3.4478 -0.4320
H 1.4187 4.2065 0.1205
H 1.5808 3.5120 1.7654
C 0.7220 1.1673 -2.1800
H -1.4856 -0.9866 1.8346
C -3.3286 -1.8512 1.3159
H -1.1383 1.5709 1.5221
N -2.7358 -0.9382 -1.2892
N 1.7070 -3.2769 -1.2935
O 0.1581 2.7178 0.5112
N 0.1996 0.3490 0.5126
C -1.8822 -0.6822 -0.2900
H -3.1138 -0.7114 -3.2936
N 2.5581 -2.4427 0.4379

Structure: C=Cc1ncnc(C#N)c1N(COCO)C(=O)c1nnn[nH]1

32
C12H12N6O2
H -1.1596 -0.4746 1.4067
N -1.9147 -1.0987 -0.4637
H 0.1534 2.6557 -4.0259
N -0.2575 0.3782 -0.3604
N 1.2589 -0.1447 2.0880
C 1.6158 -0.2356 3.3805
C -0.3957 2.2078 -3.1996
N -3.1127 -2.2466 -2.6376
H -3.6514 -2.6438 -3.3836
C -1.1427 -0.4342 0.3331
C -0.5110 0.1849 -1.7237
O -1.9245 -0.9536 -4.0770
H 0.1524 0.1904 -3.6937
H 1.7324 -2.6255 2.1335
H 2.2911 -1.5415 4.9575
N 1.6277 0.7999 4.2269
C -1.5284 -0.7262 -1.7477
H -0.3581 2.8933 -2.3552
C 0.9438 1.0762 1.6849
C 0.6594 1.2674 0.2114
C -2.1924 -1.3015 -2.9382
H -3.3288 -2.4419 -1.6772
O 1.2267 2.1233 -0.4113
N 0.9217 2.1804 2.4297
H 1.2431 2.8199 4.3614
H -1.4313 2.0768 -3.5082
C 1.2621 1.9655 3.6982
C 2.0181 -2.6515 3.1749
C 0.2178 0.8560 -2.8367
H 1.2639 0.9815 -2.5657
C 2.0090 -1.5401 3.9146
H 2.3114 -3.5974 3.6041

Structure: C=Cc1ncnc(C(=O)n2cnc(C(N)=O)c2CC)n1

15
C6H5N3O
H -0.2250 -1.2438 2.6792
C 1.1489 1.7668 0.6865
N 0.9632 1.8720 -0.6288
C -0.4529 -1.3046 1.6249
H -1.3543 -2.3567 0.0446
H -1.4954 -3.1280 1.7291
H 1.6985 2.5629 1.1709
N -0.1989 -0.1932 -0.5038
C -1.1410 -2.3229 1.1034
H 0.4856 1.8539 -3.0939
N 0.7199 0.7735 1.4561
C 0.0569 0.9457 -2.6440
O -0.5303 0.1122 -3.2805
C 0.0438 -0.1914 0.8130
C 0.2809 0.8536 -1.1568

Structure: C=Cc1ncnc(C=O)n1

22
C8H7N5O2
N 2.5332 0.7199 -0.4520
N -3.5274 1.1479 -0.9725
C 1.1968 -1.5201 0.1493
H 1.2753 2.6167 1.0009
C 1.2912 0.7200 0.0422
H 0.7483 2.6392 -0.6913
H -1.2820 -3.7016 1.1243
N 0.5825 -0.3464 0.3651
C -0.7792 -2.7709 0.9094
O -0.6344 2.0477 0.7397
H -3.4578 1.5686 1.0618
N -1.3299 1.4675 -1.4173
C 0.4774 -2.7584 0.4600
C 3.0446 -0.4947 -0.6137
C -1.5508 1.6799 -0.1533
H 4.0501 -0.5560 -1.0084
H 1.0359 -3.6677 0.2912
C 0.6966 2.0884 0.2477
N 2.4352 -1.6461 -0.3381
C -2.9287 1.4793 0.1308
O -2.5608 1.1331 -1.9390
H -1.3161 -1.8462 1.0634

Structure: C=Cc1ncnc(COc2cnon2)n1